Vibrations, calculated (isolated molecules, harmonic)

CP(C)[C@H]1CC[C@H](C(N)=O)CC1, C9H18NOP:

Harmonic vibrations (cm^-1): 24, 52, 54, 115, 142, 158, 187, 202, 205, 222, 226, 271, 281, 311, 337, 407, 454, 455, 506, 589, 638, 689, 726, 754, 763, 801, 825, 831, 872, 900, 913, 914, 938, 964, 989, 1039, 1051, 1072, 1081, 1116, 1120, 1159, 1208, 1243, 1254, 1304, 1309, 1310, 1317, 1329, 1338, 1371, 1376, 1376, 1395, 1435, 1466, 1472, 1476, 1486, 1487, 1493, 1497, 1506, 1625, 1761, 2984, 3012, 3012, 3016, 3022, 3024, 3035, 3037, 3075, 3076, 3085, 3089, 3110, 3111, 3130, 3130, 3610, 3755
Zero-point energy: 165.1 kcal/mol
Entropy at 298.15 K (vibrations below 60 cm^-1 counted as 60): 496.0 J/(mol K)
Rotational constants (GHz): 2.093, 0.355, 0.334

CP(C)[C@H]1CC[C@H](CF)CC1, C9H18FP:

Harmonic vibrations (cm^-1): 50, 59, 108, 130, 165, 196, 207, 225, 229, 236, 280, 295, 317, 412, 415, 456, 468, 555, 689, 726, 757, 799, 820, 826, 870, 892, 909, 916, 956, 964, 986, 1001, 1047, 1062, 1080, 1102, 1124, 1158, 1174, 1213, 1244, 1260, 1290, 1309, 1312, 1317, 1329, 1334, 1351, 1375, 1386, 1392, 1413, 1431, 1466, 1472, 1476, 1486, 1486, 1490, 1496, 1505, 1518, 2979, 3006, 3007, 3017, 3018, 3021, 3022, 3023, 3041, 3063, 3077, 3079, 3089, 3098, 3109, 3110, 3129, 3130
Zero-point energy: 161.6 kcal/mol
Entropy at 298.15 K (vibrations below 60 cm^-1 counted as 60): 467.1 J/(mol K)
Rotational constants (GHz): 2.348, 0.414, 0.371

CP(C)[C@H]1CC[C@@H](CN)CC1, C9H20NP:

Harmonic vibrations (cm^-1): 33, 57, 104, 157, 169, 196, 203, 218, 241, 244, 255, 278, 336, 346, 386, 434, 462, 505, 573, 690, 718, 727, 795, 802, 826, 845, 872, 879, 913, 923, 951, 954, 963, 980, 1045, 1065, 1082, 1101, 1114, 1152, 1154, 1166, 1211, 1245, 1275, 1300, 1313, 1320, 1327, 1330, 1342, 1357, 1370, 1389, 1395, 1410, 1433, 1466, 1469, 1475, 1483, 1485, 1494, 1496, 1507, 1513, 1662, 2965, 2996, 3006, 3013, 3017, 3020, 3020, 3022, 3023, 3062, 3067, 3070, 3071, 3074, 3109, 3109, 3128, 3128, 3510, 3593
Zero-point energy: 177.2 kcal/mol
Entropy at 298.15 K (vibrations below 60 cm^-1 counted as 60): 471.0 J/(mol K)
Rotational constants (GHz): 1.864, 0.503, 0.462

CP(C)[C@H]1CC[C@H](CN)CC1, C9H20NP:

Harmonic vibrations (cm^-1): 49, 58, 108, 127, 166, 194, 211, 220, 225, 235, 266, 282, 303, 319, 413, 416, 455, 469, 539, 689, 726, 755, 794, 799, 824, 862, 866, 875, 907, 913, 930, 963, 971, 997, 1048, 1069, 1082, 1085, 1118, 1125, 1164, 1180, 1228, 1244, 1286, 1302, 1310, 1314, 1327, 1333, 1344, 1374, 1378, 1386, 1394, 1404, 1410, 1466, 1471, 1476, 1483, 1485, 1489, 1492, 1497, 1504, 1664, 2978, 2981, 3003, 3009, 3015, 3018, 3021, 3023, 3027, 3060, 3064, 3072, 3074, 3076, 3109, 3110, 3130, 3131, 3501, 3589
Zero-point energy: 177.1 kcal/mol
Entropy at 298.15 K (vibrations below 60 cm^-1 counted as 60): 475.0 J/(mol K)
Rotational constants (GHz): 2.339, 0.423, 0.378

CP(C)C1CCCCC1 (dimethylphosphinocyclohexane), C8H17P:

Harmonic vibrations (cm^-1): 53, 100, 148, 198, 203, 227, 238, 265, 306, 315, 351, 435, 439, 502, 688, 726, 748, 797, 824, 839, 861, 868, 903, 907, 924, 940, 964, 1031, 1055, 1066, 1094, 1121, 1134, 1202, 1218, 1291, 1297, 1305, 1312, 1329, 1334, 1367, 1376, 1382, 1389, 1395, 1466, 1471, 1476, 1485, 1486, 1490, 1491, 1496, 1509, 2977, 3013, 3016, 3018, 3020, 3021, 3022, 3023, 3071, 3073, 3074, 3074, 3081, 3109, 3109, 3129, 3130
Zero-point energy: 148.4 kcal/mol
Entropy at 298.15 K (vibrations below 60 cm^-1 counted as 60): 419.4 J/(mol K)
Rotational constants (GHz): 2.553, 0.850, 0.694

CS(=O)(=O)[C@H]1CC[C@H](C2CCC2)CC1, C11H20O2S:

Harmonic vibrations (cm^-1): 43, 47, 77, 106, 123, 169, 185, 197, 214, 229, 270, 306, 347, 365, 396, 409, 457, 470, 494, 509, 550, 655, 758, 776, 788, 804, 805, 848, 908, 910, 917, 939, 954, 965, 968, 985, 990, 1020, 1046, 1055, 1078, 1080, 1123, 1135, 1170, 1179, 1192, 1206, 1222, 1242, 1247, 1259, 1264, 1272, 1290, 1291, 1305, 1320, 1321, 1339, 1350, 1366, 1375, 1386, 1387, 1393, 1418, 1461, 1467, 1482, 1487, 1490, 1495, 1498, 1510, 1517, 2981, 3007, 3012, 3024, 3035, 3042, 3046, 3047, 3051, 3064, 3068, 3072, 3076, 3093, 3109, 3110, 3113, 3130, 3166, 3181
Zero-point energy: 188.8 kcal/mol
Entropy at 298.15 K (vibrations below 60 cm^-1 counted as 60): 497.4 J/(mol K)
Rotational constants (GHz): 1.859, 0.256, 0.241